Vibrations (computed, isolated molecules, harmonic)

**CS(=O)(=O)C1=C[C@H]1c1ccc(F)cc1, C10H9FO2S**

Vibrational wavenumbers, cm⁻¹: 24, 31, 59, 110, 134, 162, 204, 238, 265, 331, 338, 391, 413, 422, 442, 473, 517, 547, 578, 608, 646, 732, 744, 777, 795, 830, 846, 859, 886, 958, 974, 978, 980, 995, 1033, 1062, 1114, 1146, 1180, 1188, 1256, 1271, 1307, 1328, 1355, 1383, 1385, 1455, 1459, 1462, 1554, 1643, 1659, 1755, 3061, 3106, 3167, 3177, 3177, 3192, 3216, 3217, 3291
Zero-point energy: 4.580 eV
Entropy at 298.15 K (vibrations below 60 cm^-1 counted as 60): 476.3 J/(mol K)
Rotational constants (GHz): 1.533, 0.296, 0.277

**CS(=O)(=O)C1=C[C@H]1c1ccccc1, C10H10O2S**

Vibrational wavenumbers, cm⁻¹: 26, 30, 51, 130, 151, 184, 198, 246, 322, 346, 376, 411, 445, 457, 513, 558, 591, 622, 629, 712, 746, 780, 786, 819, 861, 876, 932, 972, 978, 990, 996, 1007, 1017, 1048, 1062, 1100, 1151, 1173, 1189, 1198, 1256, 1307, 1351, 1354, 1388, 1394, 1456, 1457, 1490, 1533, 1632, 1653, 1768, 3059, 3111, 3166, 3170, 3173, 3176, 3188, 3197, 3209, 3290
Zero-point energy: 4.802 eV
Entropy at 298.15 K (vibrations below 60 cm^-1 counted as 60): 459.2 J/(mol K)
Rotational constants (GHz): 1.625, 0.392, 0.379

**CS(=O)(=O)C1=C[C@H]1c1cccs1, C8H8O2S2**

Vibrational wavenumbers, cm⁻¹: 28, 38, 61, 133, 145, 164, 202, 254, 323, 345, 387, 453, 455, 512, 547, 579, 608, 645, 662, 709, 752, 766, 788, 842, 870, 874, 917, 973, 980, 998, 1052, 1060, 1099, 1137, 1188, 1241, 1247, 1341, 1355, 1388, 1407, 1456, 1457, 1489, 1581, 1762, 3058, 3117, 3165, 3176, 3209, 3225, 3257, 3291
Zero-point energy: 3.891 eV
Entropy at 298.15 K (vibrations below 60 cm^-1 counted as 60): 455.3 J/(mol K)
Rotational constants (GHz): 1.664, 0.423, 0.410

**CS(=O)(=O)C1C=C1, C4H6O2S**

Vibrational wavenumbers, cm⁻¹: 54, 174, 192, 220, 312, 334, 414, 516, 533, 608, 748, 788, 833, 849, 944, 971, 981, 1037, 1047, 1155, 1180, 1292, 1349, 1376, 1462, 1463, 1699, 3061, 3116, 3167, 3174, 3290, 3334
Zero-point energy: 2.584 eV
Entropy at 298.15 K (vibrations below 60 cm^-1 counted as 60): 357.4 J/(mol K)
Rotational constants (GHz): 4.055, 1.926, 1.808

**CS(=O)(=O)[C@H]1C=C1Br, C4H5BrO2S**

Vibrational wavenumbers, cm⁻¹: 34, 68, 181, 199, 223, 296, 310, 349, 416, 480, 535, 558, 709, 747, 788, 885, 972, 974, 994, 1036, 1168, 1183, 1287, 1351, 1380, 1461, 1462, 1774, 3059, 3116, 3167, 3171, 3324
Zero-point energy: 2.334 eV
Entropy at 298.15 K (vibrations below 60 cm^-1 counted as 60): 398.2 J/(mol K)
Rotational constants (GHz): 2.843, 0.608, 0.561

**CS(=O)(=O)[C@H]1C=C1C1CC1, C7H10O2S**

Vibrational wavenumbers, cm⁻¹: 28, 54, 91, 158, 193, 202, 221, 294, 329, 414, 474, 476, 518, 559, 678, 702, 742, 785, 802, 837, 892, 902, 969, 975, 982, 997, 1043, 1063, 1092, 1120, 1123, 1173, 1203, 1207, 1223, 1288, 1348, 1367, 1379, 1462, 1463, 1475, 1512, 1848, 3060, 3092, 3154, 3158, 3167, 3173, 3193, 3244, 3257, 3307
Zero-point energy: 4.307 eV
Entropy at 298.15 K (vibrations below 60 cm^-1 counted as 60): 424.0 J/(mol K)
Rotational constants (GHz): 2.226, 0.854, 0.747